Relaxed molecules: computed positions (Å); atoms in the order of the SMILES, hydrogens last

{"atoms": ["C", "C", "C", "N", "C", "C", "C", "C", "N", "O", "O", "H", "H", "H", "H", "H", "H", "H", "H", "H", "H", "H", "H"],
 "positions": [[3.451, 1.022, 0.0], [2.735, -0.07, -0.251], [1.585, -0.578, 0.567], [0.391, -0.619, -0.188], [-0.713, -1.259, 0.401], [-1.974, -0.824, 0.353], [-2.418, 0.455, -0.292], [-2.839, 0.261, -1.749], [1.445, 0.314, 1.815], [0.753, 1.311, 1.711], [2.059, -0.029, 2.811], [4.256, 1.308, -0.659], [3.264, 1.653, 0.858], [2.941, -0.68, -1.12], [1.8, -1.559, 0.987], [0.173, 0.277, -0.599], [-0.464, -2.197, 0.883], [-2.732, -1.468, 0.778], [-1.622, 1.2, -0.23], [-3.254, 0.865, 0.276], [-2.007, -0.115, -2.344], [-3.65, -0.463, -1.822], [-3.181, 1.198, -2.187]]}

Bonds of each atom but hydrogen, with their lengths:
C1: C2 1.330, H12 1.079, H13 1.081
C2: C1 1.330, C3 1.500, H14 1.082
C3: C2 1.500, N4 1.413, N9 1.540, H15 1.089
N4: C3 1.413, C5 1.405, H16 1.010
C5: N4 1.405, C6 1.335, H17 1.084
C6: C5 1.335, C7 1.500, H18 1.082
C7: C6 1.500, C8 1.529, H19 1.092, H20 1.091
C8: C7 1.529, H21 1.090, H22 1.090, H23 1.089
N9: C3 1.540, O10 1.218, O11 1.219
O10: N9 1.218
O11: N9 1.219

Double bonds: C1=C2, C5=C6, N9=O10

C3 [C@H]: H15, N4, N9 anticlockwise seen from C2
C5=C6 Z: N4 and C7 on the same side

SMILES: C=C[C@H](N/C=C\CC)[N+](=O)[O-]


{"atoms": ["C", "S", "C", "C", "C", "C", "C", "S", "H", "H", "H", "H", "H", "H", "H", "H", "H", "H"],
 "positions": [[-2.029, 1.135, 1.822], [-2.388, 1.673, 0.12], [-1.374, 0.43, -0.703], [-0.108, 0.242, 0.114], [0.724, -0.92, -0.345], [1.731, -0.687, -1.438], [2.192, -0.935, -0.029], [-0.649, -0.041, 1.827], [-2.892, 0.64, 2.258], [-1.784, 2.022, 2.4], [-1.145, 0.81, -1.698], [-1.91, -0.515, -0.792], [0.487, 1.157, 0.076], [0.214, -1.874, -0.342], [1.82, 0.317, -1.826], [1.877, -1.471, -2.165], [2.65, -1.885, 0.195], [2.582, -0.096, 0.527]]}

Bonds of each atom but hydrogen, with their lengths:
C1: S2 1.821, S8 1.813, H9 1.086, H10 1.087
S2: C1 1.821, C3 1.803
C3: S2 1.803, C4 1.518, H11 1.089, H12 1.090
C4: C3 1.518, C5 1.501, S8 1.819, H13 1.092
C5: C4 1.501, C6 1.504, C7 1.502, H14 1.082
C6: C5 1.504, C7 1.503, H15 1.080, H16 1.079
C7: C5 1.502, C6 1.503, H17 1.078, H18 1.079
S8: C1 1.813, C4 1.819

C4 [C@H]: H13, C5, S8 anticlockwise seen from C3

SMILES: C1SC[C@H](C2CC2)S1


{"atoms": ["O", "C", "O", "C", "Si", "S", "H", "H", "H", "H", "H", "H"],
 "positions": [[1.681, 0.017, -0.396], [0.84, -0.849, -0.42], [1.139, -2.13, -0.7], [-0.62, -0.638, -0.149], [-1.017, 1.173, 0.149], [-0.062, 1.921, 1.889], [2.092, -2.16, -0.851], [-0.899, -1.242, 0.716], [-1.191, -1.033, -0.992], [-0.667, 1.944, -1.054], [-2.461, 1.29, 0.418], [1.164, 1.705, 1.389]]}

Bonds of each atom but hydrogen, with their lengths:
O1: C2 1.207
C2: O1 1.207, O3 1.345, C4 1.500
O3: C2 1.345, H7 0.965
C4: C2 1.500, Si5 1.878, H8 1.091, H9 1.092
Si5: C4 1.878, S6 2.121, H10 1.471, H11 1.473
S6: Si5 2.121, H12 1.342

Double bond: O1=C2

SMILES: O=C(O)C[SiH2]S


{"atoms": ["N", "C", "C", "C", "O", "C", "O", "C", "C", "S", "H", "H", "H", "H", "H", "H", "H"],
 "positions": [[-1.088, -3.458, 1.009], [-0.386, -2.62, 1.386], [0.484, -1.55, 1.869], [-0.237, -0.21, 1.921], [-0.708, 0.178, 0.632], [0.232, 0.693, -0.191], [1.391, 0.822, 0.127], [-0.356, 1.053, -1.487], [0.426, 1.613, -2.419], [-0.024, 2.116, -4.014], [1.356, -1.472, 1.221], [0.833, -1.807, 2.87], [-1.126, -0.271, 2.541], [0.441, 0.548, 2.308], [-1.405, 0.85, -1.641], [1.47, 1.788, -2.188], [-1.306, 1.732, -3.946]]}

Bonds of each atom but hydrogen, with their lengths:
N1: C2 1.156
C2: N1 1.156, C3 1.461
C3: C2 1.461, C4 1.523, H11 1.089, H12 1.091
C4: C3 1.523, O5 1.426, H13 1.086, H14 1.088
O5: C4 1.426, C6 1.351
C6: O5 1.351, O7 1.209, C8 1.468
O7: C6 1.209
C8: C6 1.468, C9 1.339, H15 1.080
C9: C8 1.339, S10 1.732, H16 1.083
S10: C9 1.732, H17 1.340

Double bonds: C6=O7, C8=C9
Triple bond: N1#C2

C8=C9 E: C6 and S10 on opposite sides

SMILES: N#CCCOC(=O)/C=C/S


{"atoms": ["C", "C", "C", "C", "C", "C", "C", "C", "O", "C", "C", "C", "C", "C", "C", "C", "O", "H", "H", "H", "H", "H", "H", "H", "H", "H", "H", "H", "H", "H", "H"],
 "positions": [[2.08, -1.711, -2.765], [0.896, -1.514, -2.159], [-0.196, -0.796, -2.85], [-0.973, 0.188, -2.363], [-0.891, 0.854, -1.059], [-2.058, 1.358, -0.472], [-2.036, 1.969, 0.768], [-0.826, 2.11, 1.451], [-0.898, 2.719, 2.664], [0.309, 2.842, 3.391], [0.353, 1.648, 0.871], [0.31, 1.028, -0.374], [0.628, -2.06, -0.836], [-0.523, -2.276, -0.141], [-0.143, -2.88, 1.097], [1.207, -2.984, 1.062], [1.698, -2.492, -0.105], [2.872, -2.258, -2.279], [2.261, -1.313, -3.753], [-0.374, -1.105, -3.873], [-1.76, 0.55, -3.015], [-3.0, 1.256, -0.995], [-2.938, 2.346, 1.226], [0.753, 1.866, 3.586], [0.046, 3.315, 4.33], [1.029, 3.468, 2.858], [1.303, 1.766, 1.368], [1.234, 0.685, -0.818], [-1.513, -2.022, -0.473], [-0.787, -3.191, 1.9], [1.936, -3.365, 1.753]]}

Bonds of each atom but hydrogen, with their lengths:
C1: C2 1.345, H18 1.078, H19 1.080
C2: C1 1.345, C3 1.478, C13 1.456
C3: C2 1.478, C4 1.345, H20 1.083
C4: C3 1.345, C5 1.467, H21 1.084
C5: C4 1.467, C6 1.400, C12 1.394
C6: C5 1.400, C7 1.383, H22 1.082
C7: C6 1.383, C8 1.397, H23 1.080
C8: C7 1.397, O9 1.359, C11 1.393
O9: C8 1.359, C10 1.414
C10: O9 1.414, H24 1.090, H25 1.084, H26 1.093
C11: C8 1.393, C12 1.392, H27 1.079
C12: C5 1.394, C11 1.392, H28 1.081
C13: C2 1.456, C14 1.362, O17 1.366
C14: C13 1.362, C15 1.429, H29 1.075
C15: C14 1.429, C16 1.354, H30 1.075
C16: C15 1.354, O17 1.358, H31 1.074
O17: C13 1.366, C16 1.358

Double bonds: C1=C2, C3=C4
Aromatic bonds: C5:C6, C5:C12, C6:C7, C7:C8, C8:C11, C11:C12, C13:C14, C13:O17, C14:C15, C15:C16, C16:O17

C3=C4 Z: C2 and C5 on the same side

SMILES: C=C(/C=C\c1ccc(OC)cc1)c1ccco1


{"atoms": ["C", "C", "O", "C", "C", "C", "C", "F", "F", "C", "C", "O", "O", "H", "H", "H", "H", "H", "H", "H", "H", "H", "H"],
 "positions": [[-2.394, -1.722, -0.309], [-1.315, -2.361, -0.754], [-0.014, -1.97, -0.682], [0.258, -0.699, -0.097], [-0.101, 0.392, -1.066], [-0.647, 1.584, -0.828], [-1.096, 2.138, 0.488], [-1.677, 1.184, 1.267], [-2.048, 3.084, 0.254], [1.759, -0.731, 0.15], [2.253, 0.431, 0.959], [1.564, 1.22, 1.555], [3.596, 0.487, 0.971], [-2.369, -0.758, 0.173], [-3.352, -2.199, -0.446], [-1.378, -3.325, -1.24], [-0.273, -0.596, 0.848], [0.168, 0.156, -2.091], [-0.784, 2.271, -1.653], [-0.299, 2.592, 1.069], [2.304, -0.767, -0.793], [2.011, -1.644, 0.692], [3.835, 1.235, 1.533]]}

Bonds of each atom but hydrogen, with their lengths:
C1: C2 1.331, H14 1.078, H15 1.079
C2: C1 1.331, O3 1.360, H16 1.081
O3: C2 1.360, C4 1.425
C4: O3 1.425, C5 1.503, C10 1.522, H17 1.089
C5: C4 1.503, C6 1.333, H18 1.086
C6: C5 1.333, C7 1.497, H19 1.082
C7: C6 1.497, F8 1.362, F9 1.362, H20 1.086
F8: C7 1.362
F9: C7 1.362
C10: C4 1.522, C11 1.500, H21 1.090, H22 1.091
C11: C10 1.500, O12 1.205, O13 1.344
O12: C11 1.205
O13: C11 1.344, H23 0.966

Double bonds: C1=C2, C5=C6, C11=O12

C4 [C@H]: H17, C5, C10 anticlockwise seen from O3
C5=C6 Z: C4 and C7 on the same side

SMILES: C=CO[C@H](/C=C\C(F)F)CC(=O)O